## Tautomers (computed, gas phase, 298.15 K, from a machine-learned potential, ±0.5 kcal/mol)

tautomer A: tautomer B, ΔH (A to B) (kcal/mol), ΔG (A to B) (kcal/mol)
O=C(C[N+](=O)[O-])c1ccccc1: [O-][N+](O)=C=C(O)c1ccccc1, 45.5, 44.9
O=C(C[N+](=O)[O-])c1ccccc1: O=[N+]([O-])C=C(O)c1ccccc1, -0.8, 0.2
O=C(C[N+](=O)[O-])c1ccccc1: O=C(C=[N+]([O-])O)c1ccccc1, 2.6, 3.7
COCOC(=O)C=C[N+](=O)[O-]: COCOC(=O)C=C=[N+]([O-])O, 36.5, 35.8